Distorted molecules: calculated forces (eV/Å, ±0.009) and positions (Å); atoms in the order of the SMILES, hydrogens last

## Nc1ccc(-c2cc(N)n[nH]2)cc1

Energy above the relaxed shape: 8.693 eV

23
forces, positions
N -5.532 -11.761 -8.278 -1.735 -2.983 -2.501
C 2.501 5.236 9.069 -1.232 -2.130 -1.796
C 1.749 3.710 -3.601 -1.433 -2.220 -0.298
C -0.548 -3.674 -8.225 -0.922 -1.073 0.498
C -0.699 0.793 3.319 -0.110 -0.157 -0.114
C -5.336 -3.063 -13.383 0.485 0.859 0.981
C 3.266 -5.467 12.959 0.659 2.145 0.563
C -0.865 8.142 -8.539 1.269 2.495 1.965
N -5.903 -2.961 -3.293 1.785 3.871 2.235
N 4.962 -4.919 11.351 1.564 1.458 2.458
N 0.914 -1.656 3.036 1.020 0.345 2.000
C 4.605 8.132 3.162 -0.039 -0.179 -1.513
C -1.849 -3.508 -1.065 -0.529 -1.038 -2.333
H -0.503 0.867 2.605 -1.469 -3.150 -3.539
H 2.190 4.143 -0.616 -2.275 -3.975 -2.170
H -0.308 -0.341 0.742 -2.029 -3.044 0.012
H -0.524 -0.658 7.367 -1.050 -1.429 1.367
H -2.824 5.525 -7.518 0.452 2.713 -0.119
H 1.068 0.540 -1.475 2.269 4.191 1.460
H 4.285 -0.117 5.670 2.287 3.763 2.975
H 0.554 3.661 -1.541 0.921 -0.655 2.488
H -1.433 -3.000 -0.140 0.567 0.860 -1.808
H 0.228 0.379 -1.605 -0.380 -1.046 -3.363

## CC#CCC(=O)N(C)CC(F)(F)F

Energy above the relaxed shape: 5.434 eV

23
forces, positions
C -0.311 -5.456 -3.349 0.640 3.063 -2.414
C -0.708 -2.333 1.058 0.226 1.616 -2.107
C 1.068 4.229 -0.843 -0.150 0.446 -1.849
C 5.891 -1.103 -4.911 -0.598 -0.896 -1.489
C 16.142 5.404 2.769 -1.418 -0.985 -0.353
O -16.262 -5.836 1.044 -2.409 -1.383 -0.335
N -11.825 -1.018 2.357 -0.644 -0.599 0.822
C 2.677 -6.907 -0.822 -1.552 -0.522 2.088
C 11.266 1.814 -3.702 0.526 -0.265 1.136
C -0.411 3.757 2.417 1.482 -1.493 1.497
F 1.830 -0.263 -2.533 1.029 -1.854 2.832
F -0.894 -0.780 0.136 1.544 -2.511 0.700
F -0.735 -0.872 1.187 2.746 -0.960 1.479
H 0.230 0.225 0.425 1.373 2.959 -3.226
H 1.152 2.061 3.100 1.020 3.545 -1.633
H -1.671 1.544 -0.355 -0.185 3.434 -2.916
H -0.875 0.039 -0.233 -1.021 -1.366 -2.360
H -2.736 1.554 1.032 0.468 -1.569 -1.529
H -3.521 1.176 -1.091 -2.485 -0.233 1.894
H 1.331 1.487 1.407 -1.124 0.010 2.852
H 0.115 3.409 -1.362 -1.639 -1.724 2.571
H -1.008 -0.833 2.013 1.100 0.105 0.112
H -0.745 -1.299 0.254 0.795 0.660 1.723

## N#Cc1ccc(CC(=O)/C=C\C(F)F)cc1

Energy above the relaxed shape: 1.049 eV

25
forces, positions
N -0.009 -0.008 0.001 -3.506 -2.945 3.629
C -0.007 0.011 -0.009 -2.808 -2.190 3.097
C 0.047 -0.251 0.264 -1.942 -1.254 2.441
C 0.032 0.034 -0.018 -2.444 -0.425 1.435
C 0.025 0.028 -0.017 -1.603 0.479 0.807
C -0.098 -0.029 0.009 -0.258 0.573 1.172
C 0.023 -0.007 -0.006 0.640 1.561 0.470
C -0.014 0.014 -0.013 0.710 1.237 -1.011
O 0.010 -0.015 0.013 0.164 1.941 -1.837
C -0.002 -0.015 0.007 1.447 -0.008 -1.358
C -0.015 -0.005 -0.006 1.854 -0.356 -2.582
C 0.010 0.016 -0.007 1.657 0.424 -3.842
F -0.009 0.002 0.002 2.834 0.417 -4.527
F 0.008 0.005 0.012 0.746 -0.220 -4.620
C 0.199 -0.160 0.241 0.233 -0.264 2.173
C 1.517 -2.468 3.012 -0.600 -1.174 2.810
H 0.017 -0.014 0.013 -3.485 -0.494 1.155
H -0.003 -0.001 0.001 -1.989 1.121 0.026
H 0.001 0.001 0.003 1.641 1.521 0.900
H -0.006 0.005 0.004 0.252 2.573 0.565
H 0.003 0.003 -0.005 1.679 -0.666 -0.530
H 0.003 0.002 0.003 2.393 -1.284 -2.726
H 0.003 -0.017 -0.004 1.333 1.449 -3.705
H -0.011 0.009 -0.019 1.272 -0.197 2.466
H -1.723 2.859 -3.483 -0.106 -2.009 3.824

## NC(=O)C1COOC1

Energy above the relaxed shape: 0.216 eV

15
forces, positions
N -2.112 -1.784 1.692 0.819 1.716 0.048
C 0.317 0.552 -0.028 0.969 0.653 -0.786
O 0.167 -0.100 -0.381 1.749 0.674 -1.714
C 1.163 -0.155 1.233 0.126 -0.558 -0.482
C -0.265 2.317 0.495 -1.353 -0.321 -0.553
O -0.673 -0.276 -0.243 -1.847 -0.605 0.763
O 0.535 0.072 0.393 -0.755 -0.312 1.637
C -1.505 -0.091 -0.983 0.313 -1.014 1.002
H 0.971 1.290 -0.346 1.321 2.537 -0.081
H 0.759 0.252 -1.100 0.212 1.613 0.885
H 0.128 -0.673 -0.833 0.491 -1.328 -1.111
H 0.133 -1.366 0.190 -1.559 0.775 -0.795
H -0.456 -0.563 -0.436 -1.869 -0.949 -1.236
H 0.611 0.177 0.328 1.228 -0.698 1.448
H 0.228 0.351 0.019 0.134 -2.096 1.095